## Heats of reaction, calculated (isolated molecules, 298.15 K, ±3 kJ/mol)

| reaction | type | heat of reaction (kJ/mol) |
| --- | --- | --- |
| CON1CCC(CN)C1 + ClCl ⇌ CON1CC(CN)CC1Cl + Cl | chlorination of a saturated carbon | -140.3 |
| CON1CCC(CN)C1 + C ⇌ CN + CON1CCC(C)C1 | exchange of groups with methane | 19.4 |
| CON1CCC(CN)C1 + ClCl ⇌ CON1CCC(Cl)(CN)C1 + Cl | chlorination of a saturated carbon | -143.7 |
| O=C(C1CC1)C1CC1 + [H][H] ⇌ CCCC(=O)C1CC1 | opening of the three-membered ring with hydrogen | -142.5 |
| O=C(C1CC1)C1CC1 + ClCl ⇌ O=C(C1CC1)C1(Cl)CC1 + Cl | chlorination of a saturated carbon | -113.6 |
| O=C(C1CC1)C1CC1 + C#N ⇌ N#CC(O)(C1CC1)C1CC1 | addition of hydrogen cyanide to the carbonyl group | -25.6 |
| O=C(C1CC1)C1CC1 + [H][H] ⇌ CC(C)C(=O)C1CC1 | opening of the three-membered ring with hydrogen | -146.2 |
| O=C(C1CC1)C1CC1 + O ⇌ OC(O)(C1CC1)C1CC1 | hydration of the carbonyl group | -4.9 |
| O=C(C1CC1)C1CC1 + NO ⇌ ON=C(C1CC1)C1CC1 + O | oxime formation | -22.9 |
| O=C(C1CC1)C1CC1 + ClCl ⇌ O=C(C1CC1)C1CC1Cl + Cl | chlorination of a saturated carbon | -115.7 |
| O=C(C1CC1)C1CC1 + [H][H] ⇌ OC(C1CC1)C1CC1 | hydrogenation of the C=O bond | -37.2 |